Calculated bonds broken and formed (isolated molecules, 298.15 K, bond dissociation enthalpies in kcal/mol, ±0.5 kcal/mol):

CC(N)=CC(C)(C)C + hydrogen sulfide (S) -> methanethiol (CS) + CC(N)=CC(C)C; broken C-C in CC(N)=CC(C)(C)C 71.8, S-H in hydrogen sulfide (S) 90.9; formed C-S in methanethiol (CS) 74.4, C-H in CC(N)=CC(C)C 83.6; ΔH 162.7 - 158.0 = 4.7 kcal/mol